**Acidities, calculated (gas phase, 298.15 K, from a machine-learned potential, ±1.9 kJ/mol)**

**CCSCNC(C)=O**

ion formed: atom, deprotonation enthalpy (kJ/mol)
CCSC[N-]C(C)=O: N, 1478
[CH2-]C(=O)NCSCC: C, 1543

**CCSCOC(C)=O**

[CH2-]C(=O)OCSCC: C, 1519

**CCSCS**

CCSC[S-]: S, 1447

**CCSCS(C)(=O)=O**

CCS[CH-]S(C)(=O)=O: C, 1482
[CH2-]S(=O)(=O)CSCC: C, 1519